Calculated vibrations of CC(=O)C[C@@H]1C(=O)OC[C@@H]1[C@@H]1CO1, C9H12O4 (gas phase, harmonic)

Frequencies (harmonic, cm-1): 22, 48, 71, 88, 97, 130, 159, 191, 241, 262, 306, 332, 436, 460, 486, 546, 602, 640, 723, 737, 815, 825, 846, 876, 897, 938, 955, 981, 1000, 1026, 1054, 1084, 1113, 1139, 1164, 1179, 1181, 1190, 1200, 1234, 1242, 1272, 1290, 1302, 1328, 1345, 1392, 1402, 1418, 1458, 1474, 1475, 1486, 1530, 1536, 1770, 1842, 3040, 3046, 3049, 3067, 3082, 3105, 3112, 3115, 3121, 3144, 3166, 3209
Zero-point energy: 127.4 kcal/mol
Entropy at 298.15 K (vibrations below 60 cm^-1 counted as 60): 474.0 J/(mol K)
Rotational constants (GHz): 0.963, 0.712, 0.481